## Computed tautomeric equilibria (gas phase, 298.15 K, ±1.9 kJ/mol)

tautomer A                 tautomer B             ΔH (A to B) (kJ/mol)  ΔG (A to B) (kJ/mol)
FC(F)(F)C1=NNC(=S)C1       FC(F)(F)c1cc(S)[nH]n1  -41.7                 -42.4
FC(F)(F)c1cc(=S)[nH][nH]1  FC(F)(F)c1cc(S)[nH]n1  -61.8                 -63.9
FC(F)(F)C1=NN=C(S)C1       FC(F)(F)c1cc(S)[nH]n1  -79.7                 -79.6
FC(F)(F)c1cc(S)n[nH]1      FC(F)(F)c1cc(S)[nH]n1  -5.7                  -5.0